Computed positions (Å) and forces (eV/Å, ±0.009), one bond to hydrogen stretched or pressed. Atoms in the order of the SMILES, hydrogens last

molecule                         bond     relaxed length (Å)  length (Å)  force on H, away from its neighbour (eV/Å)  energy above the relaxed shape (eV)
FCCCCC(F)(F)F                    C2–H10   1.091               1.418       -4.379                                      0.974
C[Si](C)(C)COCN                  N8–H23   1.010               1.213       -4.808                                      0.599
O=C(CC1CCC1)C[C@@H](O)[C@H]1CO1  C12–H29  1.080               1.188       -2.790                                      0.167
C=C[C@@H](S/C=C\c1ccccc1)C(=O)O  C2–H18   1.083               1.409       -4.677                                      1.031

FCCCCC(F)(F)F

atom x y z Fx Fy Fz
F1 -2.994 -0.061 0.408 0.172 0.060 -0.456
C2 -2.397 -0.280 -0.828 -0.147 3.137 -1.439
C3 -0.981 -0.760 -0.632 -0.019 0.376 -0.185
C4 -0.108 0.274 0.064 0.046 0.012 0.017
C5 1.308 -0.243 0.267 -0.001 -0.022 -0.003
C6 2.203 0.759 0.939 0.029 0.003 -0.004
F7 2.317 1.887 0.225 -0.009 0.006 -0.009
F8 1.749 1.106 2.150 -0.017 0.004 0.019
F9 3.440 0.275 1.108 0.004 -0.011 -0.005
H10 -2.433 0.948 -1.536 0.123 -3.819 2.140
H11 -3.001 -1.017 -1.355 -0.061 0.291 -0.133
H12 -1.002 -1.687 -0.055 -0.071 -0.012 0.024
H13 -0.569 -1.001 -1.616 -0.022 0.005 0.022
H14 -0.546 0.529 1.027 -0.008 0.004 0.010
H15 -0.080 1.189 -0.530 -0.030 -0.025 -0.012
H16 1.775 -0.495 -0.686 0.003 0.003 -0.001
H17 1.311 -1.139 0.886 0.009 -0.008 0.013

C[Si](C)(C)COCN

atom x y z Fx Fy Fz
C1 2.105 -0.571 -0.651 0.002 -0.012 0.001
Si2 0.267 -0.823 -0.838 -0.001 -0.024 0.020
C3 -0.180 -1.108 -2.630 0.025 0.004 -0.028
C4 -0.301 -2.255 0.215 0.008 -0.003 -0.027
C5 -0.617 0.736 -0.254 -0.022 0.011 0.010
O6 -0.255 0.974 1.102 -0.021 -0.005 -0.045
C7 -0.904 2.124 1.629 0.328 -0.002 -0.033
N8 -0.530 2.368 2.981 4.198 1.030 0.346
H9 2.659 -1.465 -0.943 -0.007 0.017 0.005
H10 2.456 0.257 -1.267 0.002 0.002 -0.007
H11 2.349 -0.343 0.387 0.002 -0.004 -0.002
H12 0.141 -0.275 -3.257 -0.009 -0.011 0.011
H13 0.303 -2.011 -3.009 -0.007 0.010 0.005
H14 -1.256 -1.231 -2.760 -0.011 0.001 0.004
H15 0.207 -3.179 -0.065 -0.010 0.013 0.002
H16 -0.089 -2.057 1.266 0.000 0.004 0.015
H17 -1.375 -2.418 0.113 0.006 -0.003 0.000
H18 -1.708 0.619 -0.341 0.006 -0.008 -0.013
H19 -0.346 1.599 -0.879 0.006 0.000 0.000
H20 -1.987 1.977 1.573 -0.019 -0.006 0.075
H21 -0.640 2.993 1.018 -0.014 -0.017 -0.003
H22 -0.763 1.573 3.560 0.246 -0.073 0.039
H23 0.667 2.545 3.063 -4.709 -0.921 -0.376

O=C(CC1CCC1)C[C@@H](O)[C@H]1CO1

atom x y z Fx Fy Fz
O1 -0.546 1.361 0.868 -0.010 -0.020 -0.020
C2 -0.776 0.577 -0.035 0.016 0.025 0.012
C3 -0.413 -0.879 0.053 -0.017 -0.025 -0.011
C4 0.244 -1.268 1.352 -0.018 0.000 0.008
C5 -0.596 -1.263 2.649 0.015 -0.023 -0.014
C6 0.165 -2.533 3.089 0.009 0.003 0.016
C7 0.536 -2.764 1.607 0.012 0.018 0.026
C8 -1.451 1.065 -1.304 -0.007 0.027 0.031
C9 -0.602 2.131 -2.012 -0.013 0.024 0.018
O10 -0.329 3.221 -1.169 -0.030 0.004 -0.018
C11 0.653 1.503 -2.577 -0.011 0.089 0.018
C12 1.963 2.119 -2.414 0.103 2.167 1.360
O13 1.578 0.988 -1.616 0.069 0.069 -0.010
H14 0.235 -1.095 -0.803 0.000 0.003 0.003
H15 -1.330 -1.459 -0.108 0.011 0.006 0.002
H16 1.147 -0.674 1.500 0.007 -0.002 -0.001
H17 -1.641 -1.490 2.429 -0.011 0.002 0.000
H18 -0.548 -0.380 3.279 -0.001 0.013 0.003
H19 -0.394 -3.312 3.602 0.005 -0.001 -0.006
H20 1.044 -2.279 3.679 -0.009 -0.004 -0.008
H21 -0.209 -3.391 1.113 -0.002 -0.005 -0.011
H22 1.530 -3.139 1.374 -0.005 0.000 -0.004
H23 -2.402 1.516 -1.019 0.005 -0.008 -0.005
H24 -1.646 0.235 -1.983 -0.004 -0.016 -0.019
H25 -1.176 2.516 -2.858 0.005 -0.001 -0.002
H26 -0.285 2.886 -0.262 0.001 -0.010 0.016
H27 0.490 0.845 -3.426 0.001 -0.001 -0.008
H28 2.740 1.912 -3.139 0.027 0.060 0.050
H29 2.028 3.143 -1.816 -0.150 -2.394 -1.425

C=C[C@@H](S/C=C\c1ccccc1)C(=O)O

atom x y z Fx Fy Fz
C1 -2.837 1.847 -2.724 -0.211 -0.387 -0.176
C2 -3.021 0.951 -1.756 -1.736 -3.439 -0.849
C3 -2.634 1.089 -0.316 -0.165 -0.368 -0.037
S4 -1.433 -0.198 0.189 0.013 0.019 0.022
C5 -0.112 0.182 -0.890 -0.018 0.012 0.000
C6 1.159 -0.234 -0.784 0.029 -0.008 -0.014
C7 1.779 -1.078 0.237 0.000 -0.012 0.022
C8 1.067 -1.975 1.043 -0.025 0.024 -0.038
C9 1.719 -2.730 2.011 0.019 -0.026 0.023
C10 3.092 -2.612 2.190 0.018 0.002 0.013
C11 3.816 -1.740 1.382 -0.014 0.007 -0.006
C12 3.166 -0.989 0.415 -0.003 -0.004 0.004
C13 -2.084 2.428 0.106 0.019 0.045 -0.038
O14 -1.285 3.088 -0.505 0.014 0.014 -0.016
O15 -2.574 2.796 1.304 -0.015 -0.020 -0.008
H16 -3.169 1.624 -3.729 0.017 0.034 0.030
H17 -2.358 2.797 -2.546 0.031 0.002 0.086
H18 -3.625 -0.287 -2.053 2.027 4.093 1.008
H19 -3.490 0.859 0.319 0.013 0.013 -0.014
H20 -0.390 0.827 -1.713 0.000 -0.003 -0.007
H21 1.835 0.135 -1.548 -0.018 -0.001 0.013
H22 0.005 -2.114 0.899 0.011 0.001 0.003
H23 1.151 -3.419 2.621 0.001 0.005 -0.006
H24 3.596 -3.200 2.944 -0.013 0.005 -0.013
H25 4.886 -1.646 1.506 -0.003 -0.006 0.003
H26 3.731 -0.311 -0.212 0.005 0.003 -0.001
H27 -2.133 3.623 1.537 0.002 -0.007 -0.004